# Isomers of C9H16OS, calculated (isolated molecules, 298.15 K, ±0.9 kJ/mol)

| isomer | enthalpy above the lowest of these (kJ/mol) |
| --- | --- |
| CO[C@@H]1CC[C@@H]2CSC[C@@H]2C1 | 5 |
| CO[C@@H]1CC[C@H]2CSC[C@H]2C1 | 4 |
| CO[C@@H]1CC[C@H]2CSC[C@@H]2C1 | 1 |
| CO[C@@H]1CC[C@@H]2CSC[C@H]2C1 | 0 |